Conformers (computed, isolated molecules, atoms numbered as in the SMILES, hydrogens last, ±0.004 eV)

CC(=O)Oc1ncc(Br)cn1:

conformer	shape	ΔE (eV)
1	C1-C2-O4-C5 -180°; C2-O4-C5-N6 -91°	0.000
2	C1-C2-O4-C5 33°; C2-O4-C5-N6 -146°	0.163

CC(=O)Oc1ncc(C(C)(C)C)cn1:

conformer	shape	ΔE (eV)
1	C1-C2-O4-C5 179°; C2-O4-C5-N6 92°; C7-C8-C9-C10 60°	0.000
2	C1-C2-O4-C5 -30°; C2-O4-C5-N6 -42°; C7-C8-C9-C10 -121°	0.153
3	C1-C2-O4-C5 -28°; C2-O4-C5-N6 -45°; C7-C8-C9-C10 -61°	0.155

CC(=O)Oc1ncc(C(C)C)cn1:

conformer	shape	ΔE (eV)
1	C1-C2-O4-C5 180°; C2-O4-C5-N6 -91°; C7-C8-C9-C10 -63°	0.000
2	C1-C2-O4-C5 -28°; C2-O4-C5-N6 139°; C7-C8-C9-C10 -119°	0.155
3	C1-C2-O4-C5 -30°; C2-O4-C5-N6 145°; C7-C8-C9-C10 -56°	0.156